Distorted molecules, calculated positions (Å) and forces (eV/Å, ±0.009). Atoms in the order of the SMILES, hydrogens last

**CC(C)(C)C1=C[C@@H]1c1ccccc1**

Energy above the relaxed shape: 2.62 eV

C1: at (-1.59, -0.14, 1.34); force (4.46, 0.75, -2.50)
C2: at (-1.93, 0.53, -0.08); force (-2.56, -5.21, 1.80)
C3: at (-3.19, -0.32, -0.50); force (1.92, 0.67, -5.12)
C4: at (-2.27, 1.92, 0.14); force (-1.24, 0.34, -4.53)
C5: at (-0.88, 0.23, -1.04); force (1.66, 0.74, -1.20)
C6: at (-0.30, -0.23, -2.14); force (-1.27, 1.45, 2.88)
C7: at (0.55, 0.62, -1.22); force (2.18, 0.17, -0.26)
C8: at (1.64, -0.10, -0.36); force (0.63, 7.40, -1.76)
C9: at (1.66, -1.34, -0.11); force (-2.39, -9.14, 0.13)
C10: at (2.65, -2.07, 0.64); force (0.07, 5.11, -0.42)
C11: at (3.68, -1.27, 1.17); force (-1.34, 0.44, -1.62)
C12: at (3.74, 0.15, 0.85); force (1.20, -1.17, 1.00)
C13: at (2.76, 0.70, 0.10); force (-2.35, 1.25, -1.38)
H14: at (-1.34, -1.19, 1.25); force (-0.08, -0.16, -0.39)
H15: at (-0.61, 0.34, 1.67); force (-1.32, -0.41, 0.14)
H16: at (-2.35, -0.06, 2.02); force (-2.13, 0.73, 1.81)
H17: at (-4.03, -0.14, 0.05); force (-2.01, 0.11, 1.97)
H18: at (-2.98, -1.40, -0.74); force (-0.05, 0.94, 0.89)
H19: at (-3.50, 0.07, -1.56); force (0.46, -0.57, 1.70)
H20: at (-2.62, 2.38, -0.83); force (0.30, -0.39, 0.85)
H21: at (-1.41, 2.39, 0.36); force (3.03, 2.25, 1.28)
H22: at (-3.02, 2.09, 0.81); force (-1.76, 0.20, 2.08)
H23: at (-0.52, -0.71, -3.03); force (0.17, -0.78, -1.31)
H24: at (0.92, 1.66, -1.58); force (-0.93, -1.66, 0.74)
H25: at (0.75, -2.04, -0.58); force (2.27, 1.83, 1.27)
H26: at (2.45, -3.06, 0.81); force (0.19, -2.32, 0.52)
H27: at (4.47, -1.71, 1.68); force (1.16, -0.55, 1.02)
H28: at (4.56, 0.82, 1.18); force (-0.46, -0.90, -0.05)
H29: at (2.75, 1.78, -0.19); force (0.21, -1.14, 0.44)

**O=C1NC(=O)[C@@H](CF)[C@@H]1Br**

Energy above the relaxed shape: 2.39 eV

O1: at (2.70, -1.22, 0.30); force (-1.83, 0.42, -1.28)
C2: at (1.51, -0.87, 0.26); force (5.11, -2.64, 8.03)
N3: at (0.77, -1.00, 1.51); force (-5.36, 3.22, -8.73)
C4: at (-0.65, -0.46, 1.14); force (1.52, 1.23, 3.33)
O5: at (-1.55, -0.27, 1.94); force (1.43, -0.82, -1.67)
C6: at (-0.60, 0.03, -0.33); force (-0.43, -5.59, 0.59)
C7: at (-1.31, 1.23, -0.67); force (5.10, 1.74, 2.05)
F8: at (-0.56, 2.28, 0.03); force (-0.57, -0.48, -1.16)
C9: at (0.86, -0.11, -0.69); force (-2.44, 2.26, -3.73)
Br10: at (1.07, -1.04, -2.34); force (0.07, -0.28, -1.12)
H11: at (1.06, -1.27, 2.36); force (1.38, -1.38, 3.50)
H12: at (-1.16, -0.90, -0.79); force (0.84, 1.75, 0.28)
H13: at (-2.17, 1.28, -0.22); force (-5.29, 0.00, 2.29)
H14: at (-1.37, 1.44, -1.66); force (0.12, 0.73, -2.89)
H15: at (1.29, 0.88, -0.89); force (0.33, -0.15, 0.51)